Enthalpies of isomers, computed (gas phase, 298.15 K):

C11H16N4O (±0.011 eV)

{"isomer": "c1cnc(OC[C@@H]2N[C@H]3CNCC[C@H]32)cn1", "relative_enthalpy_ev": 0.000}
{"isomer": "c1cnc(OC[C@@H]2N[C@@H]3CNCC[C@H]23)cn1", "relative_enthalpy_ev": 0.144}
{"isomer": "c1cnc(OC[C@@H]2N[C@H]3CNCC[C@@H]32)cn1", "relative_enthalpy_ev": 0.448}
{"isomer": "c1cnc(OC[C@@H]2N[C@@H]3CNCC[C@@H]23)cn1", "relative_enthalpy_ev": 0.497}

C7H9NO4 (±0.01 eV)

{"isomer": "COC(=O)/C=N\\C(=O)CC(C)=O", "relative_enthalpy_ev": 0.000}
{"isomer": "COC(=O)/C=N/C(=O)CC(C)=O", "relative_enthalpy_ev": 0.061}

C14H18O (±0.011 eV)

{"isomer": "C[C@@H]1CCC(=O)[C@H](Cc2ccccc2)C1", "relative_enthalpy_ev": 0.000}
{"isomer": "C[C@@H]1CCC(=O)[C@@H](Cc2ccccc2)C1", "relative_enthalpy_ev": 0.068}

C18H21N5O (±0.015 eV)

{"isomer": "O=C(Nc1ccccc1)N[C@@H]1CN[C@@H]2Cc3nccnc3C[C@H]2C1", "relative_enthalpy_ev": 0.000}
{"isomer": "O=C(Nc1ccccc1)N[C@@H]1CN[C@H]2Cc3nccnc3C[C@@H]2C1", "relative_enthalpy_ev": 0.110}
{"isomer": "O=C(Nc1ccccc1)N[C@@H]1CN[C@H]2Cc3nccnc3C[C@H]2C1", "relative_enthalpy_ev": 0.175}
{"isomer": "O=C(Nc1ccccc1)N[C@@H]1CN[C@@H]2Cc3nccnc3C[C@@H]2C1", "relative_enthalpy_ev": 0.269}

C13H22F2OS (±0.012 eV)

{"isomer": "OCC[C@@H]1CCCC[C@]2(C(F)F)CSCC[C@H]12", "relative_enthalpy_ev": 0.000}
{"isomer": "OCC[C@@H]1CCCC[C@@]2(C(F)F)CSCC[C@@H]12", "relative_enthalpy_ev": 0.037}
{"isomer": "OCC[C@@H]1CCCC[C@@]2(C(F)F)CSCC[C@H]12", "relative_enthalpy_ev": 0.089}
{"isomer": "OCC[C@@H]1CCCC[C@]2(C(F)F)CSCC[C@@H]12", "relative_enthalpy_ev": 0.090}

C14H22BN5O2 (±0.04 eV)

{"isomer": "CCN(C)c1nc2cc(C(C)C)c(B(O)O)cc2nc1NN", "relative_enthalpy_ev": 0.000}
{"isomer": "Cc1ccc(B(O)O)c([C@@H](N)N(C)Cc2cc[nH]c2NN)c1", "relative_enthalpy_ev": 0.843}

C4H6Cl2O (±0.014 eV)

{"isomer": "O=CC[C@@H](Cl)CCl", "relative_enthalpy_ev": 0.000}
{"isomer": "Cl[C@@H]1CO[C@@H](Cl)C1", "relative_enthalpy_ev": 0.007}
{"isomer": "O=C[C@@H](Cl)CCCl", "relative_enthalpy_ev": 0.029}
{"isomer": "O=CCCC(Cl)Cl", "relative_enthalpy_ev": 0.048}
{"isomer": "O=CC(CCl)CCl", "relative_enthalpy_ev": 0.057}
{"isomer": "O[C@@H](Cl)/C=C/CCl", "relative_enthalpy_ev": 0.411}
{"isomer": "ClC/C=C/OCCl", "relative_enthalpy_ev": 0.796}

C6H13FN2O (±0.009 eV)

{"isomer": "CO/C(CCF)=N/CCN", "relative_enthalpy_ev": 0.000}
{"isomer": "CO/C(CCF)=N\\CCN", "relative_enthalpy_ev": 0.186}